Calculated tautomers (isolated molecules, 298.15 K, from a machine-learned potential, ±0.3 kcal/mol)

| tautomer A | tautomer B | ΔH (A to B) (kcal/mol) | ΔG (A to B) (kcal/mol) | B at equilibrium (%) |
| --- | --- | --- | --- | --- |
| Oc1cc(S)on1 | O=C1CC(=S)ON1 | 3.3 | 4.1 | <1 |
| Oc1cc(S)on1 | OC1=NOC(=S)C1 | 4.8 | 5.8 | <1 |
| Oc1cc(S)on1 | Oc1cc(=S)o[nH]1 | 10.8 | 11.9 | <1 |
| Oc1cc(S)on1 | O=c1cc(S)o[nH]1 | 4.0 | 4.2 | <1 |
| Sc1cc(Br)no1 | S=c1cc(Br)[nH]o1 | 10.1 | 11.3 | <1 |
| Sc1cc(Br)no1 | S=C1CC(Br)=NO1 | 6.6 | 7.5 | <1 |